Computed reaction enthalpies from bond strengths (gas phase, 298.15 K, bond dissociation enthalpies in kJ/mol, ±2 kJ/mol):

CCCC#CCCO + S (hydrogen sulfide) -> OCCS + C#CCCC; broken C-C in CCCC#CCCO 526, S-H in S (hydrogen sulfide) 380; formed C-S in OCCS 320, C-H in C#CCCC 557; ΔH 906 - 877 = 29 kJ/mol